# Conformers of CCOc1cc[nH]n1, calculated (isolated molecules, atoms numbered as in the SMILES, hydrogens last, ±0.004 eV)

conformer,shape,energy above the lowest (eV)
1,C1-C2-O3-C4 180°; C2-O3-C4-C5 -179°,0.000
2,C1-C2-O3-C4 -80°; C2-O3-C4-C5 178°,0.026
3,C1-C2-O3-C4 -180°; C2-O3-C4-C5 0°,0.107
4,C1-C2-O3-C4 77°; C2-O3-C4-C5 8°,0.147